Calculated deprotonation enthalpy by substituent (isolated molecules, 298.15 K, ±2 kJ/mol):

substituent: molecule, product, deprotonation enthalpy (kJ/mol)
nitro: NCCS(=O)(=O)NC[N+](=O)[O-], NCCS(=O)(=O)N[CH-][N+](=O)[O-], 1396.8
formyl: NCCS(=O)(=O)NCC=O, NCCS(=O)(=O)N[CH-]C=O, 1425.5
acetyl: CC(=O)CNS(=O)(=O)CCN, CC(=O)[CH-]NS(=O)(=O)CCN, 1435.1
carboxy: NCCS(=O)(=O)NCC(=O)O, NCCS(=O)(=O)N[CH-]C(=O)O, 1454.7
methylsulfonyl: CS(=O)(=O)CNS(=O)(=O)CCN, CS(=O)(=O)[CH-]NS(=O)(=O)CCN, 1461.2
methoxycarbonyl: COC(=O)CNS(=O)(=O)CCN, COC(=O)[CH-]NS(=O)(=O)CCN, 1469.1
cyano: N#CCNS(=O)(=O)CCN, N#C[CH-]NS(=O)(=O)CCN, 1482.8
carbamoyl: NCCS(=O)(=O)NCC(N)=O, NCCS(=O)(=O)N[CH-]C(N)=O, 1497.6